**Computed vibrations of COCC(=O)OC(C)C, C6H12O3 (isolated molecules, harmonic)**

Vibrational wavenumbers, cm⁻¹: 41, 72, 96, 137, 146, 209, 218, 259, 287, 314, 389, 407, 452, 500, 593, 730, 842, 920, 940, 955, 961, 992, 1046, 1150, 1179, 1182, 1185, 1214, 1237, 1250, 1320, 1372, 1386, 1415, 1417, 1426, 1468, 1486, 1491, 1495, 1498, 1504, 1519, 1523, 1807, 3002, 3006, 3045, 3048, 3086, 3090, 3106, 3122, 3132, 3136, 3142, 3150
Zero-point energy: 473 kJ/mol
Entropy at 298.15 K (vibrations below 60 cm^-1 counted as 60): 424.8 J/(mol K)
Rotational constants (GHz): 3.977, 0.784, 0.724